**Computed bond strengths (gas phase, 298.15 K, some bonds left out, machine-learned potential, ±2 kJ/mol)**

C=C(C)C1CCC=CC1C

bond: radicals formed; bond dissociation enthalpy (kJ/mol)
- C-C: C=[C]C1CCC=CC1C + [CH3]; 412.7
- C-C: C=[C]C + CC1[CH]CCC=C1; 407.5
- C-C: C=C(C)C1[CH]C=CCC1 + [CH3]; 309.9
- C-H: [CH]=C(C)C1CCC=CC1C + [H]; 469.0
- C-H: [CH2]C(=C)C1CCC=CC1C + [H]; 368.7
- C-H: C=C(C)[C]1CCC=CC1C + [H]; 361.6
- C-H: C=C(C)C1[CH]CC=CC1C + [H]; 413.3
- C-H: C=C(C)C1C[CH]C=CC1C + [H]; 350.6
- C-H: C=C(C)C1CC[C]=CC1C + [H]; 457.5
- C-H: C=C(C)C1CCC=[C]C1C + [H]; 457.3
- C-H: C=C(C)C1CCC=C[C]1C + [H]; 342.4
- C-H: [CH2]C1C=CCCC1C(=C)C + [H]; 426.3

CCN1CCOC(CO)C1

- C-C: [CH3] + [CH2]N1CCOC(CO)C1; 343.8
- C-N: [CH2]C + OCC1C[N]CCO1; 336.0
- C-C: CCN1C[CH]OCC1 + [CH2]O; 364.6
- C-O: [CH2]C1CN(CC)CCO1 + [OH]; 402.3
- C-H: [CH2]CN1CCOC(CO)C1 + [H]; 423.1
- C-H: C[CH]N1CCOC(CO)C1 + [H]; 387.6
- C-H: CCN1[CH]COC(CO)C1 + [H]; 389.2
- C-H: CCN1C[CH]OC(CO)C1 + [H]; 408.0
- C-H: CCN1CCO[C](CO)C1 + [H]; 407.6
- C-H: CCN1CCOC([CH]O)C1 + [H]; 399.8
- O-H: CCN1CCOC(C[O])C1 + [H]; 445.0
- C-H: CCN1[CH]C(CO)OCC1 + [H]; 388.2

CSc1cocc1C1CC1

- C-S: [CH3] + [S]c1cocc1C1CC1; 271.2
- C-S: C[S] + [c]1cocc1C1CC1; 389.7
- C-C: CSc1[c]coc1 + [CH]1CC1; 506.0
- C-H: [CH2]Sc1cocc1C1CC1 + [H]; 397.4
- C-H: CSc1[c]occ1C1CC1 + [H]; 503.0
- C-H: CSc1co[c]c1C1CC1 + [H]; 498.4
- C-H: CSc1cocc1[C]1CC1 + [H]; 413.5
- C-H: CSc1cocc1C1[CH]C1 + [H]; 455.4

CSC1CCN(S)C1

- C-S: [CH3] + [S]C1CCN(S)C1; 311.5
- C-S: C[S] + SN1C[CH]CC1; 296.0
- N-S: CSC1CC[N]C1 + [SH]; 251.1
- C-H: [CH2]SC1CCN(S)C1 + [H]; 392.2
- C-H: CS[C]1CCN(S)C1 + [H]; 382.6
- C-H: CSC1[CH]CN(S)C1 + [H]; 406.0
- C-H: CSC1C[CH]N(S)C1 + [H]; 389.1
- S-H: CSC1CCN([S])C1 + [H]; 289.1
- C-H: CSC1[CH]N(S)CC1 + [H]; 376.8

CSc1cccnc1S

- C-S: [CH3] + [S]c1cccnc1S; 278.4
- C-S: C[S] + Sc1[c]cccn1; 364.8
- C-S: CSc1[c]nccc1 + [SH]; 352.7
- C-H: [CH2]Sc1cccnc1S + [H]; 399.3
- C-H: CSc1[c]ccnc1S + [H]; 472.4
- C-H: CSc1c[c]cnc1S + [H]; 476.1
- C-H: CSc1cc[c]nc1S + [H]; 451.6
- S-H: CSc1cccnc1[S] + [H]; 363.6

CS(=O)CCCF

- C-S: [CH3] + O=[S]CCCF; 228.1
- C-S: C[S]=O + [CH2]CCF; 228.9
- C-C: [CH2]S(C)=O + [CH2]CF; 380.4
- C-C: [CH2]CS(C)=O + [CH2]F; 380.1
- C-F: [CH2]CCS(C)=O + [F]; 474.5
- C-H: [CH2]S(=O)CCCF + [H]; 424.3
- C-H: CS(=O)[CH]CCF + [H]; 412.5
- C-H: CS(=O)C[CH]CF + [H]; 411.7
- C-H: CS(=O)CC[CH]F + [H]; 417.6

CC(CF)=NO

- C-C: [CH3] + ON=[C]CF; 418.3
- C-C: C[C]=NO + [CH2]F; 404.2
- C-F: [CH2]C(C)=NO + [F]; 408.6
- N-O: CC(=[N])CF + [OH]; 264.2
- C-H: [CH2]C(CF)=NO + [H]; 372.6
- C-H: CC([CH]F)=NO + [H]; 365.1

C#CCCCCC=O

- C-C: [C]#C + [CH2]CCCC=O; 525.5
- C-C: C#C[CH2] + [CH2]CCC=O; 329.8
- C-C: C#CC[CH2] + [CH2]CC=O; 377.5
- C-C: C#CCC[CH2] + [CH2]C=O; 347.4
- C-C: C#CCCC[CH2] + [CH]=O; 351.2
- C-H: [C]#CCCCCC=O + [H]; 556.8
- C-H: C#C[CH]CCCC=O + [H]; 374.7
- C-H: C#CC[CH]CCC=O + [H]; 419.1
- C-H: C#CCC[CH]CC=O + [H]; 417.6
- C-H: C#CCCC[CH]C=O + [H]; 380.2
- C-H: C#CCCCC[C]=O + [H]; 373.7